**Electron affinities of radicals, calculated (gas phase, 298.15 K, from a machine-learned potential, ±1.8 kJ/mol)**

radical	anion	electron affinity (kJ/mol)
CC(C)(C=O)C[O]	CC(C)(C=O)C[O-]	225